Geometry of C[S@@](=O)[C@H](O)CC=O, C4H8O3S, calculated (gas phase, Å, at the energy minimum)

16
C[S@@](=O)[C@H](O)CC=O C4H8O3S
C -2.35 -0.27 -0.16
S -0.75 -0.55 -0.91
O -0.72 0.27 -2.16
C 0.20 0.54 0.25
O -0.02 1.84 -0.17
C 1.67 0.14 0.18
C 1.95 -1.16 0.87
O 1.10 -1.80 1.46
H -3.09 -0.70 -0.83
H -2.50 0.80 -0.06
H -2.38 -0.78 0.80
H -0.19 0.40 1.25
H -0.18 1.78 -1.14
H 2.00 0.08 -0.86
H 2.27 0.92 0.64
H 2.99 -1.52 0.83

Rotational constants (GHz): 2.572, 1.298, 1.110